Proton affinities, calculated (isolated molecules, 298.15 K, ±0.02 eV)

CSN1CCNCC1:

ion formed	atom	proton affinity (eV)
CSN1CC[NH2+]CC1	N	9.704
CS[NH+]1CCNCC1	N	9.613
C[SH+]N1CCNCC1	S	8.895

ClN1CCN(Cl)CC1:

ion formed	atom	proton affinity (eV)
ClN1CC[NH+](Cl)CC1	N	8.979

ClN1CCN(c2ccccc2)CC1:

ion formed	atom	proton affinity (eV)
ClN1CC[NH+](c2ccccc2)CC1	N	9.667
Cl[NH+]1CCN(c2ccccc2)CC1	N	9.212